# Geometry, computed (gas phase, Å, at the energy minimum)

23
C6H11NO4S
C 0.7214 4.1675 -1.8031
O 0.4069 1.9128 -2.5884
H 1.1737 4.3767 -0.8365
C 1.2964 -3.4714 2.3422
S -0.2616 -2.6346 2.0433
C -0.7445 -0.7427 0.1370
O -0.7310 2.6336 -0.7784
H 1.6207 -3.9463 1.4186
C 0.1516 2.7836 -1.8044
C -1.3143 1.3626 -0.6704
H 1.4575 4.2548 -2.5934
H -1.5400 0.9400 -1.6446
H 2.0330 -2.7555 2.7024
N -1.8933 -1.1364 -0.2159
H -2.2081 1.4709 -0.0655
H 0.8110 -2.2053 -0.0298
H -0.0793 4.8881 -1.9559
H 1.1368 -0.9085 1.1553
C 0.3731 -1.5581 0.7312
H -2.0000 -2.1301 -0.0253
O -1.1503 -3.6222 1.3825
O -0.3640 0.5442 -0.0032
H 1.1043 -4.2238 3.1024
SMILES: CC(=O)OCOC(=N)C[S@](C)=O

28
C11H13NO3
H -1.0913 -0.4563 -2.4897
C -4.0089 -1.9997 -1.7171
H 5.2842 1.2536 1.4450
H 5.5373 2.4108 0.1128
N -0.9888 1.0792 0.7542
O 1.1763 0.4453 1.0526
C -0.1398 -1.1428 -0.0518
C -2.4315 -2.1751 0.0955
H -2.1829 -2.5245 1.0896
H -4.9821 -2.2117 -2.1364
H -1.8548 0.7409 0.3458
C 4.9681 2.1994 1.0104
O 2.7774 1.8598 1.7842
H 1.0364 2.4886 0.8634
C -1.4850 -1.4605 -0.6363
H 5.1342 2.9761 1.7537
H -3.3165 -0.9320 -3.4470
C -3.6860 -2.4466 -0.4411
C 3.5117 2.1327 0.6717
C -0.0744 0.2162 0.6015
C 1.3936 1.7462 1.5703
H -4.4075 -3.0078 0.1357
C -1.8195 -1.0143 -1.9149
H 0.9156 1.8549 2.5384
H 0.1436 -1.8830 0.6978
H 0.6336 -1.1675 -0.8210
C -3.0726 -1.2812 -2.4536
O 3.0297 2.2994 -0.4140
SMILES: CC(=O)OCOC(=N)Cc1ccccc1

24
C7H14ClNO
H 1.2020 -1.8197 1.7557
C -1.0323 -0.3087 1.3007
H 1.8507 -1.8028 0.1158
C -0.1895 -1.0747 0.2839
Cl 0.3517 3.5490 1.1156
H -1.1769 -0.2746 -1.4639
H -0.6009 0.6646 1.5306
H -0.2336 -3.0178 -0.6876
H -0.8450 -3.0187 0.9686
H 0.4347 -0.9264 -1.7759
C -0.1605 -0.3400 -1.0739
C -0.1417 3.2809 -0.5808
H 2.2112 0.6038 -1.3130
N 1.6209 1.4081 -1.1327
H -2.0444 -0.1477 0.9274
H 0.7156 3.5222 -1.1977
C 0.4154 1.0430 -1.0142
O -0.5648 1.9667 -0.7835
C 1.2271 -1.2533 0.8244
H -1.8328 -2.3522 -0.3336
H 1.7002 -0.2932 1.0293
H -1.0978 -0.8786 2.2283
C -0.8125 -2.4474 0.0404
H -0.9969 3.9176 -0.7639
SMILES: CC(C)(C)CC(=N)OCCl

35
C13H19NO2
C 0.8899 -1.4230 -3.9981
C -0.0850 0.8613 2.4087
H 0.0962 3.4224 -0.5979
H 2.5764 -1.5476 -2.6813
H -0.0049 -2.3184 3.7111
H -0.6922 1.2828 3.2090
N -1.5946 2.0435 0.9249
C -0.3294 -0.6618 2.3560
C 1.6756 -1.0063 -2.9338
H -0.3315 -0.7855 4.5231
C -0.6484 0.3785 -3.5476
C 0.1513 0.7903 -2.4846
H 0.9666 1.0421 2.6348
H 0.3177 -2.3833 1.2272
C 0.1774 -1.2437 3.6737
H 1.2498 -1.0777 3.7886
H -1.5480 0.9347 -3.7678
C -1.8197 -0.9582 2.2144
H -1.6926 2.4479 -0.0014
H 1.9175 0.3831 -1.3167
H -2.3823 -0.5318 3.0458
C 0.4321 -1.2988 1.1965
H 1.1767 -2.2842 -4.5833
H -0.8997 -1.0383 -5.1253
H 1.5485 2.5738 -1.2225
O 0.6648 1.6759 0.3219
H 1.4972 -1.0668 1.2498
H -2.2219 -0.5406 1.2930
O -0.3039 1.8935 -1.8034
C -0.4334 1.5939 1.1499
C 1.3146 0.0990 -2.1649
C -0.2771 -0.7247 -4.2995
H 0.0604 -0.9515 0.2325
H -1.9844 -2.0366 2.2067
C 0.5365 2.4564 -0.8394
SMILES: CC(C)(C)CC(=N)OCOc1ccccc1